Bond lengths and angles of CC(=O)/C(O)=C/C(=O)CC(C)(C)C, computed (gas phase, atoms numbered as in the SMILES, hydrogens last)

bond,length (Å)
C1-C2,1.499
C2=O3,1.211
C2-C4,1.507
C4-O5,1.328
C4=C6,1.356
C6-C7,1.452
C7=O8,1.239
C7-C9,1.504
C9-C10,1.546
C10-C11,1.527
C10-C12,1.526
C10-C13,1.527

angle,value (degrees)
C1-C2-O3,123.4
C1-C2-C4,116.8
O3-C2-C4,119.7
C2-C4-O5,114.6
C2-C4-C6,121.3
O5-C4-C6,124.0
C4-C6-C7,120.2
C6-C7-O8,120.7
C6-C7-C9,119.2
O8-C7-C9,120.1
C7-C9-C10,114.0
C9-C10-C11,111.0
C9-C10-C12,110.4
C9-C10-C13,107.1